Calculated isomers of C6H6ClF3O2 (gas phase, 298.15 K, ±0.9 kJ/mol)

isomer: ΔH relative to the lowest isomer listed (kJ/mol)
- C=CO[C@@H](Cl)/C=C/OC(F)(F)F: 1
- C=CO[C@@H](Cl)/C=C\OC(F)(F)F: 0